# Calculated bond strengths of CC(=O)OC=CCO (isolated molecules, 298.15 K, ±0.5 kcal/mol)

{"bond": "C-C", "radicals_formed": "[CH3] (methyl radical) + O=[C]OC=CCO", "bond_dissociation_enthalpy_kcal_per_mol": 95.2}
{"bond": "C-O", "radicals_formed": "C[C]=O (acetyl radical) + [O]C=CCO", "bond_dissociation_enthalpy_kcal_per_mol": 75.0}
{"bond": "C-O", "radicals_formed": "CC([O])=O + [CH]=CCO", "bond_dissociation_enthalpy_kcal_per_mol": 100.4}
{"bond": "C-C", "radicals_formed": "[CH]=COC(C)=O + [CH2]O", "bond_dissociation_enthalpy_kcal_per_mol": 100.2}
{"bond": "C-O", "radicals_formed": "[CH2]C=COC(C)=O + [OH] (hydroxyl radical)", "bond_dissociation_enthalpy_kcal_per_mol": 78.2}
{"bond": "C-H", "radicals_formed": "[CH2]C(=O)OC=CCO + [H] (hydrogen atom)", "bond_dissociation_enthalpy_kcal_per_mol": 98.3}
{"bond": "C-H", "radicals_formed": "CC(=O)O[C]=CCO + [H] (hydrogen atom)", "bond_dissociation_enthalpy_kcal_per_mol": 111.3}
{"bond": "C-H", "radicals_formed": "CC(=O)OC=[C]CO + [H] (hydrogen atom)", "bond_dissociation_enthalpy_kcal_per_mol": 111.8}
{"bond": "C-H", "radicals_formed": "CC(=O)OC=C[CH]O + [H] (hydrogen atom)", "bond_dissociation_enthalpy_kcal_per_mol": 78.0}
{"bond": "O-H", "radicals_formed": "CC(=O)OC=CC[O] + [H] (hydrogen atom)", "bond_dissociation_enthalpy_kcal_per_mol": 106.1}